Calculated effects of one substituent (isolated molecules, 298.15 K, ±1.9 kJ/mol):

Deprotonation enthalpy

substituent      molecule               product                    deprotonation enthalpy (kJ/mol)
acetamido        CC(=O)NCC(C)CC=O       CC(=O)NCC(C)[CH-]C=O       1445
methylsulfonyl   CC(CC=O)CS(C)(=O)=O    CC([CH-]C=O)CS(C)(=O)=O    1455
carbamoyl        CC(CC=O)CC(N)=O        CC([CH-]C=O)CC(N)=O        1455
hydroxymethyl    CC(CC=O)CCO            CC([CH-]C=O)CCO            1462
nitro            CC(CC=O)C[N+](=O)[O-]  CC([CH-]C=O)C[N+](=O)[O-]  1463
hydroxy          CC(CO)CC=O             CC([CH-]C=O)CO             1469
formyl           CC(CC=O)CC=O           CC([CH-]C=O)CC=O           1484
mercapto         CC(CS)CC=O             CC([CH-]C=O)CS             1493
methylthio       CSCC(C)CC=O            CSCC(C)[CH-]C=O            1495
methoxycarbonyl  COC(=O)CC(C)CC=O       COC(=O)CC(C)[CH-]C=O       1504
vinyl            C=CCC(C)CC=O           C=CCC(C)[CH-]C=O           1510
isopropyl        CC(C)CC(C)CC=O         CC(C)CC(C)[CH-]C=O         1517

substituent                molecule                          product                               deprotonation enthalpy (kJ/mol)
carboxy                    O=C(O)C(=O)CC(F)(F)F              O=C(O)C(=O)[CH-]C(F)(F)F              1360
cyanomethyl                N#CCC(=O)CC(F)(F)F                N#CCC(=O)[CH-]C(F)(F)F                1404
4-(trifluoromethyl)phenyl  O=C(CC(F)(F)F)c1ccc(C(F)(F)F)cc1  O=C([CH-]C(F)(F)F)c1ccc(C(F)(F)F)cc1  1410
acetyl                     CC(=O)C(=O)CC(F)(F)F              CC(=O)C(=O)[CH-]C(F)(F)F              1415
2-hydroxyethyl             O=C(CCO)CC(F)(F)F                 O=C([CH-]C(F)(F)F)CCO                 1420
mercapto                   O=C(S)CC(F)(F)F                   O=C(S)[CH-]C(F)(F)F                   1424
fluoromethyl               O=C(CF)CC(F)(F)F                  O=C([CH-]C(F)(F)F)CF                  1430
H                          O=CCC(F)(F)F                      O=C[CH-]C(F)(F)F                      1442
aminomethyl                NCC(=O)CC(F)(F)F                  NCC(=O)[CH-]C(F)(F)F                  1444
allyl                      C=CCC(=O)CC(F)(F)F                C=CCC(=O)[CH-]C(F)(F)F                1447
tert-butyl                 CC(C)(C)C(=O)CC(F)(F)F            CC(C)(C)C(=O)[CH-]C(F)(F)F            1452
methoxy                    COC(=O)CC(F)(F)F                  COC(=O)[CH-]C(F)(F)F                  1472

Proton affinity

substituent                molecule                        product                             proton affinity (kJ/mol)
H                          O=CC(=O)Cl                      O=CC(=[OH+])Cl                      700
methylsulfonyl             CS(=O)(=O)C(=O)C(=O)Cl          CS(=O)(=O)C(=O)C(=[OH+])Cl          702
chloromethyl               O=C(Cl)C(=O)CCl                 O=C(CCl)C(=[OH+])Cl                 716
4-(trifluoromethyl)phenyl  O=C(Cl)C(=O)c1ccc(C(F)(F)F)cc1  O=C(C(=[OH+])Cl)c1ccc(C(F)(F)F)cc1  732
methoxy                    COC(=O)C(=O)Cl                  COC(=O)C(=[OH+])Cl                  741
tert-butyl                 CC(C)(C)C(=O)C(=O)Cl            CC(C)(C)C(=O)C(=[OH+])Cl            745